Computed positions (Å) and forces (eV/Å, ±0.009), a distorted molecule. Atoms in the order of the SMILES, hydrogens last

**FC[C@@H]1N[C@H]1C(F)F**

Energy above the relaxed shape: 3.04 eV

atom,x (Å),y (Å),z (Å),Fx (eV/Å),Fy (eV/Å),Fz (eV/Å)
F1,0.25,2.28,0.63,-2.01,-0.46,-0.11
C2,-0.92,1.51,0.73,-3.04,-2.80,-0.44
C3,-0.59,0.00,0.62,-2.21,-1.00,-1.02
N4,0.72,-0.42,1.02,3.59,2.43,3.66
C5,0.49,-0.20,-0.33,2.50,-4.55,-3.46
C6,0.78,-1.59,-1.13,-8.57,0.53,1.51
F7,1.88,-1.91,-1.61,3.86,0.38,-1.53
F8,-0.20,-1.30,-2.19,1.38,-0.71,-0.22
H9,-1.47,1.55,1.65,0.87,1.16,1.01
H10,-1.89,1.60,0.04,2.81,1.00,0.22
H11,-1.49,-0.91,0.61,2.48,3.12,0.44
H12,1.42,0.40,1.38,-2.57,-2.17,-0.37
H13,0.92,0.56,-0.93,0.19,0.99,0.06
H14,0.31,-2.58,-0.73,0.73,2.07,0.25

Bond to hydrogen, length, relaxed length, force on H away from its neighbour:
C2–H9 1.07 1.09 0.46
C2–H10 1.19 1.09 -2.34
C3–H11 1.28 1.09 -3.97
N4–H12 1.14 1.01 -3.27
C5–H13 1.06 1.09 0.75
C6–H14 1.17 1.09 -1.96